**Conformers, calculated (gas phase, atoms numbered as in the SMILES, hydrogens last, ±0.1 kcal/mol)**

**CC(=O)Nc1cn[nH]c1[C@H](C)CC(=O)[C@H]1CC[C@@H]2CCCC[C@H]2C1**

conformer,shape,ΔE (kcal/mol)
1,C1-C2-N4-C5 178°; C2-N4-C5-C6 -113°; N8-C9-C10-C11 -152°; C9-C10-C12-C13 -60°; C10-C12-C13-O14 -38°; C13 on C15 equatorial; C19 on C18 equatorial; C22 on C23 equatorial; C17 on C18 equatorial; C24 on C23 equatorial; hydrogen bond N8-H···O14 2.28 Å,0.00
2,C1-C2-N4-C5 -167°; C2-N4-C5-C6 -128°; N8-C9-C10-C11 45°; C9-C10-C12-C13 -60°; C10-C12-C13-O14 -45°; C13 on C15 equatorial; C19 on C18 equatorial; C22 on C23 equatorial; C17 on C18 equatorial; C24 on C23 equatorial,3.13
3,C1-C2-N4-C5 -177°; C2-N4-C5-C6 49°; N8-C9-C10-C11 -99°; C9-C10-C12-C13 -38°; C10-C12-C13-O14 120°; C13 on C15 equatorial; C19 on C18 equatorial; C22 on C23 equatorial; C17 on C18 equatorial; C24 on C23 equatorial; hydrogen bond N4-H···O14 2.06 Å,4.22
4,C1-C2-N4-C5 -176°; C2-N4-C5-C6 19°; N8-C9-C10-C11 -134°; C9-C10-C12-C13 78°; C10-C12-C13-O14 -10°; C13 on C15 equatorial; C19 on C18 equatorial; C22 on C23 equatorial; C17 on C18 equatorial; C24 on C23 equatorial; hydrogen bond N4-H···O14 1.90 Å,5.44

**CC(=O)Nc1cn[nH]c1[C@H](C)CC(=O)[C@@H]1CC[C@H]2CCCC[C@H]2C1**

conformer,shape,ΔE (kcal/mol)
1,C1-C2-N4-C5 173°; C2-N4-C5-C6 -110°; N8-C9-C10-C11 -154°; C9-C10-C12-C13 -65°; C10-C12-C13-O14 -26°; C13 on C15 axial; C19 on C18 axial; C22 on C23 equatorial; C17 on C18 equatorial; C24 on C23 axial; hydrogen bond N8-H···O14 2.18 Å,0.00
2,C1-C2-N4-C5 -178°; C2-N4-C5-C6 3°; N8-C9-C10-C11 71°; C9-C10-C12-C13 76°; C10-C12-C13-O14 -23°; hydrogen bond N8-H···O14 1.99 Å,7.09
3,C1-C2-N4-C5 -180°; C2-N4-C5-C6 10°; N8-C9-C10-C11 60°; C9-C10-C12-C13 66°; C10-C12-C13-O14 6°; hydrogen bond N8-H···O14 2.07 Å,7.11
4,C1-C2-N4-C5 178°; C2-N4-C5-C6 13°; N8-C9-C10-C11 73°; C9-C10-C12-C13 78°; C10-C12-C13-O14 -29°; hydrogen bond N8-H···O14 1.99 Å,8.42

**CN[C@H]1[C@H]2CC[C@H](B(O)O)C[C@H]21**

conformer,shape,ΔE (kcal/mol)
1,C1-N2-C3-C4 92°; C6-C7-B8-O9 150°; C7-B8-O9-H24 -3°; C7-B8-O10-H25 -178°,0.00
2,C1-N2-C3-C4 -160°; C6-C7-B8-O9 36°; C7-B8-O9-H24 -3°; C7-B8-O10-H25 3°,1.93
3,C1-N2-C3-C4 94°; C6-C7-B8-O9 34°; C7-B8-O9-H24 177°; C7-B8-O10-H25 -178°,2.57
4,C1-N2-C3-C4 -159°; C6-C7-B8-O9 -147°; C7-B8-O9-H24 -177°; C7-B8-O10-H25 178°,3.00
5,C1-N2-C3-C4 -159°; C6-C7-B8-O9 48°; C7-B8-O9-H24 179°; C7-B8-O10-H25 -179°,3.03

**CN[C@H]1[C@H]2CC[C@@H](B(O)O)C[C@H]21**

conformer,shape,ΔE (kcal/mol)
1,C1-N2-C3-C4 -165°; C6-C7-B8-O9 -69°; C7-B8-O9-H24 179°; C7-B8-O10-H25 1°,0.00
2,C1-N2-C3-C4 90°; C6-C7-B8-O9 -171°; C7-B8-O9-H24 -178°; C7-B8-O10-H25 -1°,0.23
3,C1-N2-C3-C4 -163°; C6-C7-B8-O9 -161°; C7-B8-O9-H24 3°; C7-B8-O10-H25 -3°,1.89

**OC/C=C/CF**

conformer,shape,ΔE (kcal/mol)
1,H7-O1-C2-C3 57°; O1-C2-C3-C4 -122°; C3-C4-C5-F6 -123°,0.00
2,H7-O1-C2-C3 -64°; O1-C2-C3-C4 -7°; C3-C4-C5-F6 -1°,0.17
3,H7-O1-C2-C3 -171°; O1-C2-C3-C4 -124°; C3-C4-C5-F6 122°,1.09
4,H7-O1-C2-C3 67°; O1-C2-C3-C4 116°; C3-C4-C5-F6 -121°,1.46
5,H7-O1-C2-C3 -67°; O1-C2-C3-C4 -119°; C3-C4-C5-F6 -122°,1.61

**OC/C=C\CF**

conformer,shape,ΔE (kcal/mol)
1,H7-O1-C2-C3 59°; O1-C2-C3-C4 -128°; C3-C4-C5-F6 128°,0.00
2,H7-O1-C2-C3 63°; O1-C2-C3-C4 -92°; C3-C4-C5-F6 55°,0.17
3,H7-O1-C2-C3 -56°; O1-C2-C3-C4 -53°; C3-C4-C5-F6 -143°,0.61
4,H7-O1-C2-C3 -177°; O1-C2-C3-C4 1°; C3-C4-C5-F6 179°,0.95
5,H7-O1-C2-C3 175°; O1-C2-C3-C4 140°; C3-C4-C5-F6 -134°,1.03